Conformers of O=C1OCC[C@@H]1Cl (calculated, gas phase, atoms numbered as in the SMILES, hydrogens last, machine-learned potential, ±0.1 kcal/mol)

conformer: shape, relative energy (kcal/mol)
- 1: differs in other angles, 0.00
- 2: differs in other angles, 0.87